# Heats of reaction, computed (gas phase, 298.15 K, ±1.7 kJ/mol)

reaction: reaction enthalpy (kJ/mol)
- CC=NN + C (methane) -> C=NN + CC (ethane): 30